## Enthalpies of isomers of C9H15NO2, computed (isolated molecules, 298.15 K, ±2 kJ/mol)

isomer: relative enthalpy (kJ/mol)
C=CC/N=C(\CCC(C)=O)OC: 0.0
C=CCC/N=C(\CC(C)=O)OC: 2.1
C=CCC/C(=N\CC(C)=O)OC: 2.6
CO/C(CC(C)=O)=N/CC1CC1: 26.1
C=C/C=N/OC(=O)CC(C)(C)C: 47.5
CO/C(CC=O)=N/CC1CCC1: 50.2
CC(C)CC(=O)O/N=C/C1CC1: 86.4
CC/C=N/OC(=O)CC1CCC1: 87.8
C=C(C)C/C(=N\C[C@@H]1CO1)OC: 106.7
C=C(C)C/N=C(\C[C@@H]1CO1)OC: 112.4
CC#CC/C(=N\CCOC)OC: 152.9
C#CCC/N=C(\CCOC)OC: 163.9